# Computed bonds broken and formed (isolated molecules, 298.15 K, bond dissociation enthalpies in kJ/mol, machine-learned potential, ±2 kJ/mol)

CSc1nc(C(C)=O)co1 + methane, C → ethane, CC + CSc1nc(C=O)co1; broken C-C in CSc1nc(C(C)=O)co1 366, C-H in methane, C 438; formed C-C in ethane, CC 377, C-H in CSc1nc(C=O)co1 383; ΔH 804 - 760 = 44 kJ/mol

O=C(O)c1ncncn1 + ammonia, N → NC(=O)c1ncncn1 + water, O; broken C-O in O=C(O)c1ncncn1 454, N-H in ammonia, N 449; formed C-N in NC(=O)c1ncncn1 426, O-H in water, O 496; ΔH 903 - 922 = -19 kJ/mol

CC(C)c1c[nH]nn1 + hydrogen bromide, Br → CC(C)Br + c1c[nH]nn1; broken C-C in CC(C)c1c[nH]nn1 458, Br-H in hydrogen bromide, Br 365; formed C-Br in CC(C)Br 298, C-H in c1c[nH]nn1 502; ΔH 823 - 800 = 23 kJ/mol